## Geometry (calculated, isolated molecules, Å, at the energy minimum)

27
C6H12N6O2Si
Si -1.0950 -0.6997 -0.4814
H -3.0035 -1.5679 0.8029
N 2.7339 -1.1552 0.4629
N 1.5409 -1.6304 0.2815
C -1.4954 1.9525 0.3302
N 2.6580 0.1508 0.2056
H 5.7463 0.9062 0.7891
H -0.5561 2.4627 0.4991
N -2.3732 2.1746 1.2317
H -4.1285 1.7485 1.6818
O 3.6804 2.2104 0.0738
O -3.5615 1.4603 0.9639
H -0.7777 -1.3429 -2.8476
H -1.0220 1.4344 -1.6676
H -1.8564 -0.7491 1.8590
C -1.9427 -1.4181 1.0030
N 1.4445 0.5533 -0.1428
C -1.2873 -1.7750 -1.9863
H 4.8742 -0.6094 0.8594
N 4.9039 0.3767 0.6756
C 3.7964 1.0424 0.3074
H -2.3406 -1.8986 -2.2410
H -1.4969 -2.3783 1.2652
H -2.6807 1.0316 -1.1783
H -0.8646 -2.7636 -1.8040
C 0.7449 -0.5756 -0.0922
C -1.6410 1.0594 -0.8510

Structure: C[Si](C)(C/C=N\O)c1nnn(C(N)=O)n1

44
C12H21F2N5O2SSi
H -3.0194 -0.1411 -2.9419
N 1.9576 2.1579 1.6566
H 1.4211 1.6196 2.3173
F -0.0889 -3.0966 0.4075
C -2.5895 0.7852 0.0985
F 1.0570 -1.4920 -0.5291
C 5.4517 2.8429 3.2239
C -0.2911 -1.9131 -3.2202
H -2.1816 -2.1087 1.4836
Si -1.7097 -2.0683 -2.0198
N 3.5236 3.4386 0.7924
H -0.5961 -2.2824 -4.2011
H -2.1986 0.1247 1.9604
H -2.5550 1.8221 0.4253
O 3.5231 4.4095 3.9714
N -2.8360 -0.1190 1.2114
H 0.1922 -1.3231 1.2498
H 5.7722 3.5860 2.4989
N 2.6870 3.0358 -0.2199
C -2.1437 -3.8618 -1.7513
H 5.9384 2.9987 4.1843
H -2.5176 -4.2912 -2.6827
H -1.2762 -4.4375 -1.4335
H -1.1810 0.6259 -1.5831
H -2.9221 -3.9834 -0.9969
C -1.2587 0.3321 -0.5297
S 3.7354 3.0754 3.5159
H -3.3916 0.6748 -0.6325
H -3.3381 -1.8591 0.1908
N -0.1828 0.9387 0.2420
C -1.3014 -1.2191 -0.3504
C 1.7573 2.2763 0.3203
H -3.4646 -1.6720 -3.6814
C 3.0622 2.9021 1.8936
C -0.0237 -1.7391 0.2663
O 3.1992 1.9637 4.2455
H 0.5723 -2.4892 -2.8911
H -4.0786 -1.2651 -2.0850
H 0.6514 1.7862 -1.4769
C -2.4633 -1.4287 0.6811
C -3.2047 -1.1956 -2.7339
H 0.0281 -0.8769 -3.3405
C 0.6676 1.6337 -0.3969
H 5.6164 1.8332 2.8608

Structure: C[Si](C)(C)[C@]1(C(F)F)CNC[C@H]1/N=C/c1nnc(S(C)(=O)=O)[nH]1